Deprotonation enthalpies (computed, isolated molecules, 298.15 K, from a machine-learned potential, ±0.02 eV)

CC(Br)CCCN

ion formed: atom; deprotonation enthalpy (eV)
CC(Br)CCC[NH-]: N; 16.880

C=CCOC=CC(N)=O

C=CCOC=CC([NH-])=O: N; 15.536

CCN1CCOC(C#N)C1

CCN1CCO[C-](C#N)C1: C; 16.151

CC(C)(C)c1cccc(O)n1

CC(C)(C)c1cccc([O-])n1: O; 15.066

CC(C)CC=CC(=O)CC(C)C

CC(C)[CH-]C(=O)C=CCC(C)C: C; 15.646

CCCNC(=O)OCBr

CCC[N-]C(=O)OCBr: N; 15.178

CC(C)(C)CNCC(C)(C)C

CC(C)(C)C[N-]CC(C)(C)C: N; 16.595

Nc1cc(=O)cco1

[NH-]c1cc(=O)cco1: N; 14.894

CN1C=CNC=C1

CN1C=C[N-]C=C1: N; 15.760